Conformers (calculated, gas phase, atoms numbered as in the SMILES, hydrogens last, machine-learned potential, ±0.1 kcal/mol)

O=C(C[C@H]1CO1)C[N+](=O)[O-]:

{"conformer": "1", "shape": "O1-C2-C3-C4 -100°; C2-C3-C4-C5 -144°; O1-C2-C7-N8 3°; C2-C7-N8-O9 -92°", "energy_above_the_lowest_kcal_per_mol": 0.00}
{"conformer": "2", "shape": "O1-C2-C3-C4 85°; C2-C3-C4-C5 -41°; O1-C2-C7-N8 145°; C2-C7-N8-O9 -65°", "energy_above_the_lowest_kcal_per_mol": 0.11}
{"conformer": "3", "shape": "O1-C2-C3-C4 1°; C2-C3-C4-C5 94°; O1-C2-C7-N8 -169°; C2-C7-N8-O9 -94°", "energy_above_the_lowest_kcal_per_mol": 0.51}
{"conformer": "4", "shape": "O1-C2-C3-C4 -97°; C2-C3-C4-C5 -139°; O1-C2-C7-N8 -102°; C2-C7-N8-O9 -60°", "energy_above_the_lowest_kcal_per_mol": 0.68}
{"conformer": "5", "shape": "O1-C2-C3-C4 89°; C2-C3-C4-C5 -40°; O1-C2-C7-N8 100°; C2-C7-N8-O9 62°", "energy_above_the_lowest_kcal_per_mol": 0.78}

17
O=C(C[C@H]1CO1)C[N+](=O)[O-] conformer 1, 0.00 kcal/mol
O 0.876 -1.199 1.752
C 0.616 -0.769 0.658
C 1.052 0.601 0.186
C -0.096 1.569 0.304
C -0.305 2.620 -0.687
O -1.113 1.438 -0.694
C -0.224 -1.550 -0.341
N -0.694 -2.810 0.280
O -0.001 -3.801 0.120
O -1.725 -2.753 0.928
H 1.882 0.921 0.813
H 1.373 0.561 -0.856
H -0.482 1.720 1.306
H -0.828 3.524 -0.406
H 0.386 2.703 -1.516
H -1.091 -0.964 -0.637
H 0.376 -1.810 -1.209

17
O=C(C[C@H]1CO1)C[N+](=O)[O-] conformer 2, 0.11 kcal/mol
O 0.961 -0.324 1.819
C 0.790 -0.009 0.667
C 0.307 -0.992 -0.375
C -1.204 -1.062 -0.342
C -1.957 -1.062 0.908
O -1.874 0.123 0.099
C 0.955 1.453 0.269
N 1.537 1.564 -1.094
O 2.677 1.140 -1.228
O 0.843 2.026 -1.984
H 0.632 -0.700 -1.373
H 0.728 -1.968 -0.144
H -1.659 -1.526 -1.208
H -1.422 -1.007 1.847
H -2.935 -1.521 0.931
H -0.021 1.930 0.251
H 1.641 1.935 0.958

17
O=C(C[C@H]1CO1)C[N+](=O)[O-] conformer 3, 0.51 kcal/mol
O -0.371 -1.338 -1.418
C -0.660 -0.599 -0.510
C 0.335 -0.081 0.492
C 1.721 -0.582 0.216
C 2.655 0.203 -0.583
O 2.766 0.156 0.844
C -2.132 -0.207 -0.366
N -2.327 0.901 0.604
O -2.596 0.600 1.756
O -2.159 2.036 0.185
H 0.323 1.012 0.478
H 0.004 -0.373 1.493
H 1.853 -1.656 0.242
H 3.448 -0.298 -1.120
H 2.333 1.157 -0.983
H -2.500 0.129 -1.329
H -2.693 -1.061 -0.001

17
O=C(C[C@H]1CO1)C[N+](=O)[O-] conformer 4, 0.68 kcal/mol
O -0.679 -2.240 0.799
C -0.284 -1.261 0.213
C 0.656 -0.255 0.832
C -0.147 0.906 1.361
C 0.312 2.283 1.202
O -0.727 1.760 0.367
C -0.813 -0.958 -1.191
N 0.206 -1.350 -2.213
O 1.297 -0.799 -2.153
O -0.116 -2.190 -3.033
H 1.362 0.100 0.084
H 1.185 -0.741 1.650
H -0.818 0.680 2.183
H -0.009 3.039 1.905
H 1.252 2.463 0.695
H -0.976 0.111 -1.312
H -1.699 -1.547 -1.389

C[Si](C)(C)n1cc2c(n1)[C@H](N)CCC2:

{"conformer": "1", "shape": "C1-Si2-N5-C6 0°; C8-C10-N11-H26 -59°", "energy_above_the_lowest_kcal_per_mol": 0.00}
{"conformer": "2", "shape": "C1-Si2-N5-C6 180°; C8-C10-N11-H26 55°", "energy_above_the_lowest_kcal_per_mol": 1.27}

COC(=O)CN(C=O)COC(F)(F)F:

{"conformer": "1", "shape": "C1-O2-C3-O4 1°; O2-C3-C5-N6 177°; C3-C5-N6-C7 -106°; C5-N6-C7-O8 0°; C5-N6-C9-O10 71°", "energy_above_the_lowest_kcal_per_mol": 0.00}
{"conformer": "2", "shape": "C1-O2-C3-O4 0°; O2-C3-C5-N6 176°; C3-C5-N6-C7 -104°; C5-N6-C7-O8 0°; C5-N6-C9-O10 77°", "energy_above_the_lowest_kcal_per_mol": 0.31}
{"conformer": "3", "shape": "C1-O2-C3-O4 1°; O2-C3-C5-N6 180°; C3-C5-N6-C7 -77°; C5-N6-C7-O8 -6°; C5-N6-C9-O10 -64°", "energy_above_the_lowest_kcal_per_mol": 1.77}
{"conformer": "4", "shape": "C1-O2-C3-O4 2°; O2-C3-C5-N6 2°; C3-C5-N6-C7 100°; C5-N6-C7-O8 -1°; C5-N6-C9-O10 -76°", "energy_above_the_lowest_kcal_per_mol": 2.06}
{"conformer": "5", "shape": "C1-O2-C3-O4 2°; O2-C3-C5-N6 36°; C3-C5-N6-C7 -92°; C5-N6-C7-O8 -6°; C5-N6-C9-O10 -70°", "energy_above_the_lowest_kcal_per_mol": 2.79}

C/C(S)=C\N:

{"conformer": "1", "shape": "C1-C2-S3-H9 65°; C2-C4-N5-H11 155°", "energy_above_the_lowest_kcal_per_mol": 0.00}
{"conformer": "2", "shape": "C1-C2-S3-H9 -174°; C2-C4-N5-H11 -149°", "energy_above_the_lowest_kcal_per_mol": 2.56}

12
C/C(S)=C\N conformer 1, 0.00 kcal/mol
C -0.327 0.688 -1.155
C 0.453 0.362 0.081
S 1.872 1.355 0.434
C 0.205 -0.675 0.894
N -0.827 -1.599 0.754
H -1.204 0.050 -1.270
H 0.295 0.591 -2.046
H -0.681 1.720 -1.121
H 1.234 2.515 0.648
H 0.812 -0.810 1.779
H -0.641 -2.490 1.180
H -1.191 -1.706 -0.178

12
C/C(S)=C\N conformer 2, 2.56 kcal/mol
C -1.429 -0.230 -0.439
C -0.028 -0.605 -0.065
S 0.265 -2.345 -0.217
C 0.914 0.251 0.349
N 0.739 1.625 0.580
H -1.622 0.829 -0.282
H -1.630 -0.460 -1.486
H -2.148 -0.786 0.163
H 1.498 -2.356 0.300
H 1.899 -0.113 0.610
H 1.577 2.156 0.404
H -0.034 2.033 0.082

c1ncc2oc(C[C@H]3CCCCO3)nc2n1:

{"conformer": "1", "shape": "O5-C6-C7-C8 117°; C6-C7-C8-C9 178°; C7 on C8 equatorial", "energy_above_the_lowest_kcal_per_mol": 0.00}
{"conformer": "2", "shape": "O5-C6-C7-C8 68°; C6-C7-C8-C9 63°; C7 on C8 equatorial", "energy_above_the_lowest_kcal_per_mol": 0.44}
{"conformer": "3", "shape": "O5-C6-C7-C8 -99°; C6-C7-C8-C9 -69°; C7 on C8 equatorial", "energy_above_the_lowest_kcal_per_mol": 0.58}

Nc1ccc([C@H](O)/C=C\C(F)F)cc1:

{"conformer": "1", "shape": "H15-N1-C2-C3 -158°; C4-C5-C6-O7 63°; C5-C6-O7-H20 38°; C5-C6-C8-C9 110°; C8-C9-C10-F11 158°", "energy_above_the_lowest_kcal_per_mol": 0.00}
{"conformer": "2", "shape": "H15-N1-C2-C3 157°; C4-C5-C6-O7 -94°; C5-C6-O7-H20 -39°; C5-C6-C8-C9 114°; C8-C9-C10-F11 177°", "energy_above_the_lowest_kcal_per_mol": 0.10}
{"conformer": "3", "shape": "H15-N1-C2-C3 -26°; C4-C5-C6-O7 -118°; C5-C6-O7-H20 48°; C5-C6-C8-C9 -51°; C8-C9-C10-F11 -176°", "energy_above_the_lowest_kcal_per_mol": 0.96}
{"conformer": "4", "shape": "H15-N1-C2-C3 -157°; C4-C5-C6-O7 32°; C5-C6-O7-H20 178°; C5-C6-C8-C9 115°; C8-C9-C10-F11 75°", "energy_above_the_lowest_kcal_per_mol": 1.44}
{"conformer": "5", "shape": "H15-N1-C2-C3 156°; C4-C5-C6-O7 -17°; C5-C6-O7-H20 -177°; C5-C6-C8-C9 89°; C8-C9-C10-F11 98°", "energy_above_the_lowest_kcal_per_mol": 2.30}